Conformers, calculated (isolated molecules, atoms numbered as in the SMILES, hydrogens last, machine-learned potential, ±0.1 kcal/mol)

NC[C@H]1[C@H](N)C[C@]2(C#C[C@@H]3CCCCS3)CC[C@H]12:

{"conformer": "1", "shape": "H19-N1-C2-C3 -55°; N1-C2-C3-C4 175°; C3-C4-N5-H25 64°; C9 on C10 equatorial", "relative_energy_kcal_per_mol": 0.00}
{"conformer": "2", "shape": "H19-N1-C2-C3 64°; N1-C2-C3-C4 60°; C3-C4-N5-H25 172°; C9 on C10 equatorial", "relative_energy_kcal_per_mol": 1.22}
{"conformer": "3", "shape": "H19-N1-C2-C3 178°; N1-C2-C3-C4 -58°; C3-C4-N5-H25 -57°; C9 on C10 equatorial", "relative_energy_kcal_per_mol": 1.22}
{"conformer": "4", "shape": "H19-N1-C2-C3 177°; N1-C2-C3-C4 70°; C3-C4-N5-H25 -179°; C9 on C10 equatorial", "relative_energy_kcal_per_mol": 2.48}
{"conformer": "5", "shape": "H19-N1-C2-C3 180°; N1-C2-C3-C4 63°; C3-C4-N5-H25 -179°; hydrogen bond N5-H···N1 2.30 Å", "relative_energy_kcal_per_mol": 4.36}

NC[C@H]1[C@@H](N)C[C@]2(C#C[C@H]3CCCCS3)CC[C@@H]12:

{"conformer": "1", "shape": "H19-N1-C2-C3 67°; N1-C2-C3-C4 71°; C3-C4-N5-H25 68°; C9 on C10 equatorial", "relative_energy_kcal_per_mol": 0.00}
{"conformer": "2", "shape": "H19-N1-C2-C3 -179°; N1-C2-C3-C4 71°; C3-C4-N5-H25 69°; C9 on C10 equatorial", "relative_energy_kcal_per_mol": 0.25}
{"conformer": "3", "shape": "H19-N1-C2-C3 67°; N1-C2-C3-C4 74°; C3-C4-N5-H25 -51°; C9 on C10 equatorial; hydrogen bond N5-H···N1 2.24 Å", "relative_energy_kcal_per_mol": 1.17}
{"conformer": "4", "shape": "H19-N1-C2-C3 61°; N1-C2-C3-C4 176°; C3-C4-N5-H25 58°; C9 on C10 equatorial", "relative_energy_kcal_per_mol": 1.89}
{"conformer": "5", "shape": "H19-N1-C2-C3 166°; N1-C2-C3-C4 77°; C3-C4-N5-H25 -71°; C9 on C10 equatorial", "relative_energy_kcal_per_mol": 2.39}